Bonds broken and formed (computed, gas phase, 298.15 K, bond dissociation enthalpies in kJ/mol, machine-learned potential, ±2 kJ/mol):

NCCOc1nnco1 + hydrogen peroxide, OO → Oc1nnco1 + NCCOO
Broken: C-O in NCCOc1nnco1 478.9, O-O in hydrogen peroxide, OO 209.5
Formed: C-O in Oc1nnco1 514.1, O-O in NCCOO 189.8
ΔH = 688.4 - 703.9 = -15.5 kJ/mol